**Reaction enthalpies from bond strengths (computed, gas phase, 298.15 K, bond dissociation enthalpies in kJ/mol, machine-learned potential, ±3 kJ/mol)**

N#Cc1ccc(CC(=O)OC(=O)CC2CC2)cc1 + hydrogen chloride, Cl -> chloromethylcyclopropane, ClCC1CC1 + N#Cc1ccc(CC(=O)OC=O)cc1; broken C-C in N#Cc1ccc(CC(=O)OC(=O)CC2CC2)cc1 375.0, Cl-H in hydrogen chloride, Cl 431.1; formed C-Cl in chloromethylcyclopropane, ClCC1CC1 344.1, C-H in N#Cc1ccc(CC(=O)OC=O)cc1 410.3; ΔH 806.1 - 754.4 = 51.7 kJ/mol